# Computed isomers of C10H21NO2Si (isolated molecules, 298.15 K, from a machine-learned potential, ±1 kJ/mol)

isomer                           enthalpy above the lowest of these (kJ/mol)
CC(C)(C)CC(=O)O/N=C\[Si](C)(C)C  1.2
CC(C)(C)CC(=O)O/N=C/[Si](C)(C)C  0.0